# Bond strengths, computed (isolated molecules, 298.15 K, from a machine-learned potential, ±0.02 eV)

## CC(C)c1ccc(O)[nH]1

bond: radicals formed | bond dissociation enthalpy (eV)
C-H: CC(C)c1c[c]c(O)[nH]1 + hydrogen atom, [H] | 5.206
C-H: CC(C)c1[c]cc(O)[nH]1 + hydrogen atom, [H] | 5.157
C-O: CC(C)c1cc[c][nH]1 + hydroxyl radical, [OH] | 5.000
C-C: isopropyl radical, C[CH]C + Oc1cc[c][nH]1 | 4.725
C-H: [CH2]C(C)c1ccc(O)[nH]1 + hydrogen atom, [H] | 4.403
C-H: C[C](C)c1ccc(O)[nH]1 + hydrogen atom, [H] | 3.608
N-H: CC(C)C1=CC=C(O)[N]1 + hydrogen atom, [H] | 3.357
C-C: methyl radical, [CH3] + C[CH]c1ccc(O)[nH]1 | 3.186
O-H: CC(C)c1ccc([O])[nH]1 + hydrogen atom, [H] | 2.861

## CC(C)c1ccc([N+](=O)[O-])[nH]1

C-H: CC(C)c1c[c]c([N+](=O)[O-])[nH]1 + hydrogen atom, [H] | 5.263
C-H: CC(C)c1[c]cc([N+](=O)[O-])[nH]1 + hydrogen atom, [H] | 5.197
C-C: isopropyl radical, C[CH]C + O=[N+]([O-])c1cc[c][nH]1 | 4.775
C-H: [CH2]C(C)c1ccc([N+](=O)[O-])[nH]1 + hydrogen atom, [H] | 4.409
N-H: CC(C)C1=CC=C([N+](=O)[O-])[N]1 + hydrogen atom, [H] | 4.171
C-H: C[C](C)c1ccc([N+](=O)[O-])[nH]1 + hydrogen atom, [H] | 3.574
C-N: CC(C)c1cc[c][nH]1 + O=[N+][O-] | 3.571
C-C: methyl radical, [CH3] + C[CH]c1ccc([N+](=O)[O-])[nH]1 | 3.189

## CCc1ccc(C#N)[nH]1

C-C: CCc1cc[c][nH]1 + [C]#N | 6.165
C-H: CCc1c[c]c(C#N)[nH]1 + hydrogen atom, [H] | 5.220
C-H: CCc1[c]cc(C#N)[nH]1 + hydrogen atom, [H] | 5.202
C-C: ethyl radical, [CH2]C + N#Cc1cc[c][nH]1 | 4.810
C-H: [CH2]Cc1ccc(C#N)[nH]1 + hydrogen atom, [H] | 4.392
N-H: CCC1=CC=C(C#N)[N]1 + hydrogen atom, [H] | 4.038
C-H: C[CH]c1ccc(C#N)[nH]1 + hydrogen atom, [H] | 3.689
C-C: methyl radical, [CH3] + [CH2]c1ccc(C#N)[nH]1 | 3.258

## CCc1ccc(C(C)(C)C)[nH]1

C-H: CCc1[c]cc(C(C)(C)C)[nH]1 + hydrogen atom, [H] | 5.159
C-H: CCc1c[c]c(C(C)(C)C)[nH]1 + hydrogen atom, [H] | 5.148
C-C: ethyl radical, [CH2]C + CC(C)(C)c1cc[c][nH]1 | 4.745
C-C: CCc1cc[c][nH]1 + tert-butyl radical, C[C](C)C | 4.647
C-H: [CH2]C(C)(C)c1ccc(CC)[nH]1 + hydrogen atom, [H] | 4.413
C-H: [CH2]Cc1ccc(C(C)(C)C)[nH]1 + hydrogen atom, [H] | 4.379
N-H: CCC1=CC=C(C(C)(C)C)[N]1 + hydrogen atom, [H] | 3.830
C-H: C[CH]c1ccc(C(C)(C)C)[nH]1 + hydrogen atom, [H] | 3.675
C-C: methyl radical, [CH3] + [CH2]c1ccc(C(C)(C)C)[nH]1 | 3.210
C-C: CCc1ccc([C](C)C)[nH]1 + methyl radical, [CH3] | 3.202

## CCc1ccc(C(C)C)[nH]1

C-H: CCc1[c]cc(C(C)C)[nH]1 + hydrogen atom, [H] | 5.163
C-H: CCc1c[c]c(C(C)C)[nH]1 + hydrogen atom, [H] | 5.154
C-C: ethyl radical, [CH2]C + CC(C)c1cc[c][nH]1 | 4.746
C-C: CCc1cc[c][nH]1 + isopropyl radical, C[CH]C | 4.699
C-H: [CH2]C(C)c1ccc(CC)[nH]1 + hydrogen atom, [H] | 4.399
C-H: [CH2]Cc1ccc(C(C)C)[nH]1 + hydrogen atom, [H] | 4.381
N-H: CCC1=CC=C(C(C)C)[N]1 + hydrogen atom, [H] | 3.836
C-H: C[CH]c1ccc(C(C)C)[nH]1 + hydrogen atom, [H] | 3.683
C-H: CCc1ccc([C](C)C)[nH]1 + hydrogen atom, [H] | 3.624
C-C: methyl radical, [CH3] + [CH2]c1ccc(C(C)C)[nH]1 | 3.208
C-C: C[CH]c1ccc(CC)[nH]1 + methyl radical, [CH3] | 3.204

## CCc1ccc(C)[nH]1

C-H: CCc1c[c]c(C)[nH]1 + hydrogen atom, [H] | 5.166
C-H: CCc1[c]cc(C)[nH]1 + hydrogen atom, [H] | 5.165
C-C: CCc1cc[c][nH]1 + methyl radical, [CH3] | 4.801
C-C: ethyl radical, [CH2]C + Cc1cc[c][nH]1 | 4.745
C-H: [CH2]Cc1ccc(C)[nH]1 + hydrogen atom, [H] | 4.380
N-H: CCC1=CC=C(C)[N]1 + hydrogen atom, [H] | 3.826
C-H: [CH2]c1ccc(CC)[nH]1 + hydrogen atom, [H] | 3.739
C-H: C[CH]c1ccc(C)[nH]1 + hydrogen atom, [H] | 3.658
C-C: methyl radical, [CH3] + [CH2]c1ccc(C)[nH]1 | 3.202